**Bonds broken and formed, calculated (isolated molecules, 298.15 K, bond dissociation enthalpies in kJ/mol, ±2 kJ/mol)**

C1CC2SCC2N1 + ClCl -> ClC1SC2CCNC12 + Cl
Broken: C-H in C1CC2SCC2N1 389.7, Cl-Cl in ClCl 242.0
Formed: C-Cl in ClC1SC2CCNC12 327.0, H-Cl in Cl 431.1
ΔH = 631.7 - 758.1 = -126.4 kJ/mol